## Isomers, calculated (gas phase, 298.15 K)

### C7H12N2O (±0.5 kcal/mol)

isomer                       ΔH relative to the lowest isomer listed (kcal/mol)
CC(=O)C[C@@H](CN)CC#N        0.0
CN(C)[C@@H](CC#N)CC=O        20.5
CC(=O)[C@@H](C#N)CN(C)C      15.3
CN(C)[C@@H](C=O)CCC#N        20.2
CN(C)C[C@@H](C=O)CC#N        20.1
CN(C)[C@@H](C#N)C[C@@H]1CO1  42.6

### C10H9NO3S (±0.7 kcal/mol)

isomer                     ΔH relative to the lowest isomer listed (kcal/mol)
O=S(=O)(Nc1ccccc1)c1ccoc1  1.3
O=S(=O)(Nc1ccco1)c1ccccc1  0.0

### C10H11NO3Si (±0.2 kcal/mol)

isomer                                   ΔH relative to the lowest isomer listed (kcal/mol)
O=C(/C=C\[SiH3])Cc1ccc([N+](=O)[O-])cc1  0.0
O=C(/C=C/[SiH3])Cc1ccc([N+](=O)[O-])cc1  0.9

### C3H6O4S2 (±0.19 kcal/mol)

isomer              ΔH relative to the lowest isomer listed (kcal/mol)
CS/C=C/OS(=O)(=O)O  1.8
CS/C=C\OS(=O)(=O)O  0.0

### C14H13F2N3O (±0.3 kcal/mol)

isomer                                     ΔH relative to the lowest isomer listed (kcal/mol)
FC(F)c1ncc(/N=C/[C@@H]2CCc3ccccc3O2)[nH]1  0.0
FC(F)c1ncc(/N=C\[C@@H]2CCc3ccccc3O2)[nH]1  1.6

### C18H33N3OSi (±0.3 kcal/mol)

isomer                                                 ΔH relative to the lowest isomer listed (kcal/mol)
CO[C@@H](CCc1cccnc1[Si](C)(C)C)[C@H]1CCC[C@@H](NN)C1   3.1
CO[C@@H](CCc1cccnc1[Si](C)(C)C)[C@@H]1CCC[C@H](NN)C1   0.0
CO[C@@H](CCc1cccnc1[Si](C)(C)C)[C@H]1CCC[C@H](NN)C1    5.3
CO[C@@H](CCc1cccnc1[Si](C)(C)C)[C@@H]1CCC[C@@H](NN)C1  1.4

### C18H33N3O2S (±0.3 kcal/mol)

isomer                                                               ΔH relative to the lowest isomer listed (kcal/mol)
O=S(=O)(N[C@@H]1CCC[C@@H]2CCNC[C@@H]21)[C@H]1CC[C@@H]2CCNC[C@@H]2C1  6.0
O=S(=O)(N[C@@H]1CCC[C@@H]2CCNC[C@@H]21)[C@@H]1CC[C@@H]2CCNC[C@H]2C1  8.6
O=S(=O)(N[C@@H]1CCC[C@@H]2CCNC[C@@H]21)[C@H]1CC[C@H]2CCNC[C@@H]2C1   6.6
O=S(=O)(N[C@@H]1CCC[C@@H]2CCNC[C@@H]21)[C@@H]1CC[C@H]2CCNC[C@H]2C1   0.0

### C7H11NO2 (±0.2 kcal/mol)

isomer                            ΔH relative to the lowest isomer listed (kcal/mol)
CC(=O)C[C@@H]1N[C@@H]1[C@H]1CO1   2.1
CC(=O)C[C@@H]1N[C@H]1[C@@H]1CO1   0.0
CC(=O)C[C@@H]1N[C@@H]1[C@@H]1CO1  1.4
CC(=O)C[C@@H]1N[C@H]1[C@H]1CO1    0.5